Enthalpies of homolysis (computed, isolated molecules, 298.15 K, some bonds left out, ±0.5 kcal/mol)

**C#Cn1cc(NC(=O)c2ncn(CBr)n2)c(C(=O)CC(F)(F)F)c1**

bond,radicals formed,enthalpy of homolysis (kcal/mol)
C-Br,C#Cn1cc(NC(=O)c2ncn([CH2])n2)c(C(=O)CC(F)(F)F)c1 + [Br] (bromine atom),62.2
C-C,C#Cn1cc([C]=O)c(NC(=O)c2ncn(CBr)n2)c1 + [CH2]C(F)(F)F,85.2
C-N,C#Cn1cc([NH])c(C(=O)CC(F)(F)F)c1 + O=[C]c1ncn(CBr)n1,91.0
C-C,C#Cn1cc(NC(=O)c2ncn(CBr)n2)c(C([CH2])=O)c1 + F[C](F)F,92.1
C-N,C#Cn1cc(NC(=O)C2=N[N]C=N2)c(C(=O)CC(F)(F)F)c1 + [CH2]Br,92.9
C-H,C#Cn1cc(NC(=O)c2ncn([CH]Br)n2)c(C(=O)CC(F)(F)F)c1 + [H] (hydrogen atom),96.3
C-H,C#Cn1cc(NC(=O)c2ncn(CBr)n2)c(C(=O)[CH]C(F)(F)F)c1 + [H] (hydrogen atom),98.8
N-H,C#Cn1cc([N]C(=O)c2ncn(CBr)n2)c(C(=O)CC(F)(F)F)c1 + [H] (hydrogen atom),100.0
C-N,[C]#C + O=C(CC(F)(F)F)C1=C[N]C=C1NC(=O)c1ncn(CBr)n1,103.5
C-C,C#Cn1cc(N[C]=O)c(C(=O)CC(F)(F)F)c1 + BrCn1cn[c]n1,108.7
C-C,C#Cn1c[c]c(NC(=O)c2ncn(CBr)n2)c1 + O=[C]CC(F)(F)F,111.4
C-H,C#Cn1cc(NC(=O)c2n[c]n(CBr)n2)c(C(=O)CC(F)(F)F)c1 + [H] (hydrogen atom),118.9
C-H,C#Cn1[c]c(C(=O)CC(F)(F)F)c(NC(=O)c2ncn(CBr)n2)c1 + [H] (hydrogen atom),121.3
C-H,C#Cn1[c]c(NC(=O)c2ncn(CBr)n2)c(C(=O)CC(F)(F)F)c1 + [H] (hydrogen atom),122.7
C-N,C#Cn1c[c]c(C(=O)CC(F)(F)F)c1 + [NH]C(=O)c1ncn(CBr)n1,125.0
C-H,[C]#Cn1cc(NC(=O)c2ncn(CBr)n2)c(C(=O)CC(F)(F)F)c1 + [H] (hydrogen atom),125.4
C-F,C#Cn1cc(NC(=O)c2ncn(CBr)n2)c(C(=O)C[C](F)F)c1 + [F] (fluorine atom),126.3

**C#Cn1cc(P(C)C)nn1**

bond,radicals formed,enthalpy of homolysis (kcal/mol)
C-P,C#Cn1cc([P]C)nn1 + [CH3] (methyl radical),71.8
C-P,C#Cn1c[c]nn1 + C[P]C,95.1
C-H,C#Cn1cc(P([CH2])C)nn1 + [H] (hydrogen atom),99.0
C-H,C#Cn1[c]c(P(C)C)nn1 + [H] (hydrogen atom),122.5
C-H,[C]#Cn1cc(P(C)C)nn1 + [H] (hydrogen atom),129.0

**C#Cn1cccc1C(C)C**

bond,radicals formed,enthalpy of homolysis (kcal/mol)
C-H,C#Cn1cccc1[C](C)C + [H] (hydrogen atom),86.7
C-H,C#Cn1cccc1C([CH2])C + [H] (hydrogen atom),102.1
C-N,[C]#C + CC(C)C1=CC=C[N]1,107.1
C-C,C#Cn1[c]ccc1 + C[CH]C (isopropyl radical),111.3
C-H,C#Cn1cc[c]c1C(C)C + [H] (hydrogen atom),119.2
C-H,C#Cn1c[c]cc1C(C)C + [H] (hydrogen atom),119.3
C-H,C#Cn1[c]ccc1C(C)C + [H] (hydrogen atom),120.9
C-H,[C]#Cn1cccc1C(C)C + [H] (hydrogen atom),122.0

**C#Cn1cnc(C)c1**

bond,radicals formed,enthalpy of homolysis (kcal/mol)
C-H,C#Cn1cnc([CH2])c1 + [H] (hydrogen atom),90.9
C-C,C#Cn1c[c]nc1 + [CH3] (methyl radical),110.2
C-H,C#Cn1[c]nc(C)c1 + [H] (hydrogen atom),117.7
C-H,C#Cn1[c]c(C)nc1 + [H] (hydrogen atom),121.5
C-H,[C]#Cn1cnc(C)c1 + [H] (hydrogen atom),125.3

**C#Cn1cnc(CN)n1**

bond,radicals formed,enthalpy of homolysis (kcal/mol)
C-N,C#Cn1cnc([CH2])n1 + [NH2] (amino radical),76.4
C-H,C#Cn1cnc([CH]N)n1 + [H] (hydrogen atom),80.5
N-H,C#Cn1cnc(C[NH])n1 + [H] (hydrogen atom),101.1
C-C,C#Cn1cn[c]n1 + [CH2]N,104.7
C-N,[C]#C + NCC1=N[N]C=N1,117.7
C-H,C#Cn1[c]nc(CN)n1 + [H] (hydrogen atom),118.9

**C#Cn1cnc(F)c1**

bond,radicals formed,enthalpy of homolysis (kcal/mol)
C-N,[C]#C + FC1=C[N]C=N1,104.4
C-H,C#Cn1[c]nc(F)c1 + [H] (hydrogen atom),119.0
C-H,C#Cn1[c]c(F)nc1 + [H] (hydrogen atom),123.7
C-H,[C]#Cn1cnc(F)c1 + [H] (hydrogen atom),127.2
C-F,C#Cn1c[c]nc1 + [F] (fluorine atom),129.1

**C#Cn1cnc(N)c1**

bond,radicals formed,enthalpy of homolysis (kcal/mol)
N-H,C#Cn1cnc([NH])c1 + [H] (hydrogen atom),87.4
C-N,[C]#C + NC1=C[N]C=N1,95.7
C-N,C#Cn1c[c]nc1 + [NH2] (amino radical),109.2
C-H,C#Cn1[c]c(N)nc1 + [H] (hydrogen atom),114.2
C-H,C#Cn1[c]nc(N)c1 + [H] (hydrogen atom),118.4
C-H,[C]#Cn1cnc(N)c1 + [H] (hydrogen atom),122.5

**C#Cn1cnc(NO)c1**

bond,radicals formed,enthalpy of homolysis (kcal/mol)
N-O,C#Cn1cnc([NH])c1 + [OH] (hydroxyl radical),46.9
O-H,C#Cn1cnc(N[O])c1 + [H] (hydrogen atom),72.4
N-H,C#Cn1cnc([N]O)c1 + [H] (hydrogen atom),74.7
C-N,C#Cn1c[c]nc1 + [NH]O,89.9
C-N,[C]#C + ONC1=C[N]C=N1,97.7
C-H,C#Cn1[c]c(NO)nc1 + [H] (hydrogen atom),114.9
C-H,C#Cn1[c]nc(NO)c1 + [H] (hydrogen atom),118.5
C-H,[C]#Cn1cnc(NO)c1 + [H] (hydrogen atom),124.1